Bond strengths, calculated (gas phase, 298.15 K, ±2 kJ/mol)

CSCCCCCC1CC1

| bond | radicals formed | bond dissociation enthalpy (kJ/mol) |
| --- | --- | --- |
| C-H | CSCCCCCC1[CH]C1 + [H] | 453 |
| C-H | CSCCCCC[C]1CC1 + [H] | 442 |
| C-H | CSCCC[CH]CC1CC1 + [H] | 413 |
| C-H | CSCC[CH]CCC1CC1 + [H] | 412 |
| C-C | [CH2]CCCCSC + [CH]1CC1 | 409 |
| C-H | CSC[CH]CCCC1CC1 + [H] | 409 |
| C-H | CSCCCC[CH]C1CC1 + [H] | 404 |
| C-H | [CH2]SCCCCCC1CC1 + [H] | 390 |
| C-H | CS[CH]CCCCC1CC1 + [H] | 386 |
| C-C | [CH2]CCSC + [CH2]CC1CC1 | 370 |
| C-C | [CH2]CSC + [CH2]CCC1CC1 | 366 |
| C-C | [CH2]CCCSC + [CH2]C1CC1 | 359 |
| C-C | [CH2]SC + [CH2]CCCC1CC1 | 339 |
| C-S | [CH3] + [S]CCCCCC1CC1 | 304 |
| C-S | C[S] + [CH2]CCCCC1CC1 | 302 |

CSCCCCCC=O

| bond | radicals formed | bond dissociation enthalpy (kJ/mol) |
| --- | --- | --- |
| C-H | CSCCC[CH]CC=O + [H] | 415 |
| C-H | CSC[CH]CCCC=O + [H] | 408 |
| C-H | CSCC[CH]CCC=O + [H] | 408 |
| C-H | [CH2]SCCCCCC=O + [H] | 392 |
| C-H | CS[CH]CCCCC=O + [H] | 389 |
| C-H | CSCCCC[CH]C=O + [H] | 379 |
| C-H | CSCCCCC[C]=O + [H] | 373 |
| C-C | [CH2]CCSC + [CH2]CC=O | 372 |
| C-C | [CH2]CSC + [CH2]CCC=O | 369 |
| C-C | [CH2]CCCCSC + [CH]=O | 351 |
| C-C | [CH2]CCCSC + [CH2]C=O | 346 |
| C-C | [CH2]SC + [CH2]CCCC=O | 341 |
| C-S | [CH3] + O=CCCCCC[S] | 306 |
| C-S | C[S] + [CH2]CCCCC=O | 305 |